Vibrations (computed, gas phase, harmonic):

C=CCC(=O)OC(=O)CC#N, C7H7NO3:

Vibrational wavenumbers, cm⁻¹: 31, 46, 72, 78, 90, 149, 173, 257, 318, 348, 392, 421, 496, 525, 557, 588, 681, 760, 813, 912, 931, 952, 970, 977, 995, 1014, 1121, 1148, 1182, 1251, 1257, 1324, 1327, 1370, 1446, 1448, 1472, 1702, 1828, 1859, 2306, 3047, 3091, 3095, 3149, 3150, 3177, 3246
Zero-point energy: 344.2 kJ/mol
Entropy at 298.15 K (vibrations below 60 cm^-1 counted as 60): 448.6 J/(mol K)
Rotational constants (GHz): 1.901, 0.740, 0.606

C=CCC(=O)OC(=O)CC(C)=O, C8H10O4:

Vibrational wavenumbers, cm⁻¹: 31, 34, 48, 71, 95, 99, 138, 159, 202, 284, 316, 326, 406, 418, 469, 533, 544, 561, 606, 668, 774, 818, 857, 886, 928, 943, 953, 991, 999, 1018, 1053, 1144, 1148, 1187, 1200, 1251, 1262, 1324, 1360, 1371, 1402, 1437, 1446, 1472, 1474, 1486, 1702, 1780, 1817, 1842, 3032, 3045, 3073, 3108, 3117, 3129, 3147, 3168, 3180, 3242
Zero-point energy: 446.0 kJ/mol
Entropy at 298.15 K (vibrations below 60 cm^-1 counted as 60): 482.7 J/(mol K)
Rotational constants (GHz): 1.408, 0.618, 0.490

C=CCC(=O)OC(=O)C[C@H]1CO1, C8H10O4:

Vibrational wavenumbers, cm⁻¹: 8, 29, 44, 63, 73, 98, 154, 176, 244, 312, 368, 388, 412, 460, 547, 567, 608, 652, 745, 825, 866, 889, 905, 923, 942, 951, 982, 1014, 1019, 1078, 1093, 1134, 1143, 1164, 1177, 1192, 1249, 1250, 1290, 1323, 1351, 1373, 1452, 1454, 1470, 1472, 1539, 1701, 1802, 1863, 3038, 3049, 3106, 3120, 3136, 3147, 3165, 3183, 3220, 3242
Zero-point energy: 450.0 kJ/mol
Entropy at 298.15 K (vibrations below 60 cm^-1 counted as 60): 476.3 J/(mol K)
Rotational constants (GHz): 1.735, 0.459, 0.397

C=CCC(=O)OC(=O)CC=O, C7H8O4:

Vibrational wavenumbers, cm⁻¹: 36, 53, 66, 91, 103, 108, 169, 210, 284, 323, 392, 415, 528, 532, 549, 604, 714, 763, 791, 849, 926, 942, 948, 954, 997, 1018, 1046, 1142, 1145, 1187, 1251, 1268, 1324, 1349, 1369, 1421, 1436, 1446, 1472, 1702, 1784, 1826, 1838, 2959, 3041, 3072, 3105, 3123, 3148, 3180, 3243
Zero-point energy: 372.3 kJ/mol
Entropy at 298.15 K (vibrations below 60 cm^-1 counted as 60): 453.1 J/(mol K)
Rotational constants (GHz): 2.093, 0.671, 0.584

C=CCC(=O)OC(=O)CCC(=O)O, C8H10O5:

Vibrational wavenumbers, cm⁻¹: 28, 33, 44, 59, 75, 96, 110, 151, 216, 245, 290, 307, 397, 440, 490, 511, 535, 571, 594, 631, 649, 701, 718, 828, 840, 924, 934, 946, 968, 976, 1014, 1017, 1076, 1084, 1150, 1168, 1192, 1237, 1257, 1262, 1327, 1328, 1366, 1406, 1434, 1453, 1462, 1469, 1474, 1700, 1807, 1812, 1856, 3051, 3072, 3078, 3117, 3122, 3142, 3147, 3174, 3242, 3771
Zero-point energy: 464.0 kJ/mol
Entropy at 298.15 K (vibrations below 60 cm^-1 counted as 60): 497.4 J/(mol K)
Rotational constants (GHz): 1.353, 0.436, 0.364

C=CCC(=O)OC(=O)CCOC, C8H12O4:

Vibrational wavenumbers, cm⁻¹: 12, 29, 39, 67, 74, 87, 116, 172, 216, 227, 253, 312, 317, 393, 455, 496, 523, 576, 603, 694, 712, 853, 863, 896, 944, 949, 973, 1015, 1025, 1044, 1070, 1098, 1152, 1173, 1184, 1199, 1227, 1260, 1269, 1286, 1324, 1362, 1399, 1428, 1442, 1467, 1473, 1482, 1501, 1511, 1526, 1701, 1803, 1871, 2998, 3005, 3033, 3046, 3059, 3071, 3112, 3140, 3144, 3148, 3180, 3243
Zero-point energy: 510.3 kJ/mol
Entropy at 298.15 K (vibrations below 60 cm^-1 counted as 60): 494.9 J/(mol K)
Rotational constants (GHz): 1.496, 0.473, 0.394